## Deprotonation enthalpies, computed (isolated molecules, 298.15 K, from a machine-learned potential, ±0.6 kcal/mol)

### CC(=O)C(O)C(=O)OCC(F)(F)F

ion formed	atom	deprotonation enthalpy (kcal/mol)
[CH2-]C(=O)C(O)C(=O)OCC(F)(F)F	C	345.7
CC(=O)C([O-])C(=O)OCC(F)(F)F	O	354.2

### OCCC1CCC(C(F)(F)F)C1

ion formed	atom	deprotonation enthalpy (kcal/mol)
[O-]CCC1CCC(C(F)(F)F)C1	O	370.1